**Effects of one substituent (calculated, isolated molecules, 298.15 K, from a machine-learned potential, ±0.5 kcal/mol)**

Bond dissociation enthalpy:

| substituent | molecule | product | bond dissociation enthalpy (kcal/mol) |
| --- | --- | --- | --- |
| ethyl | CCCOCCc1ccccc1 | CCC[O] + [CH2]Cc1ccccc1 | 86.8 |
| H | COCCc1ccccc1 | C[O] + [CH2]Cc1ccccc1 | 86.5 |
| hydroxymethyl | OCCOCCc1ccccc1 | [O]CCO + [CH2]Cc1ccccc1 | 87.3 |
| carboxy | O=C(O)COCCc1ccccc1 | [O]CC(=O)O + [CH2]Cc1ccccc1 | 88.8 |
| tert-butyl | CC(C)(C)COCCc1ccccc1 | CC(C)(C)C[O] + [CH2]Cc1ccccc1 | 86.4 |
| trifluoromethyl | FC(F)(F)COCCc1ccccc1 | [O]CC(F)(F)F + [CH2]Cc1ccccc1 | 87.6 |
| methylthio | CSCOCCc1ccccc1 | CSC[O] + [CH2]Cc1ccccc1 | 85.7 |
| cyclopropyl | c1ccc(CCOCC2CC2)cc1 | [CH2]Cc1ccccc1 + [O]CC1CC1 | 86.1 |
| isopropyl | CC(C)COCCc1ccccc1 | CC(C)C[O] + [CH2]Cc1ccccc1 | 86.7 |
| nitro | O=[N+]([O-])COCCc1ccccc1 | [O]C[N+](=O)[O-] + [CH2]Cc1ccccc1 | 88.9 |
| hydroxy | OCOCCc1ccccc1 | [O]CO + [CH2]Cc1ccccc1 | 85.5 |
| formyl | O=CCOCCc1ccccc1 | [O]CC=O + [CH2]Cc1ccccc1 | 86.9 |

| substituent | molecule | product | bond dissociation enthalpy (kcal/mol) |
| --- | --- | --- | --- |
| isopropyl | CC(C)c1cc2ccc(C3CC3)cc2o1 | CC(C)c1cc2[c]cc(C3CC3)cc2o1 + [H] | 113.1 |
| ethynyl | C#Cc1cc2ccc(C3CC3)cc2o1 | C#Cc1cc2[c]cc(C3CC3)cc2o1 + [H] | 113.4 |
| cyclopropyl | c1cc2cc(C3CC3)oc2cc1C1CC1 | [c]1cc(C2CC2)cc2oc(C3CC3)cc12 + [H] | 113.1 |
| cyano | N#Cc1cc2ccc(C3CC3)cc2o1 | N#Cc1cc2[c]cc(C3CC3)cc2o1 + [H] | 113.7 |
| methoxycarbonyl | COC(=O)c1cc2ccc(C3CC3)cc2o1 | COC(=O)c1cc2[c]cc(C3CC3)cc2o1 + [H] | 113.4 |
| tert-butyl | CC(C)(C)c1cc2ccc(C3CC3)cc2o1 | CC(C)(C)c1cc2[c]cc(C3CC3)cc2o1 + [H] | 113.1 |
| trifluoromethyl | FC(F)(F)c1cc2ccc(C3CC3)cc2o1 | FC(F)(F)c1cc2[c]cc(C3CC3)cc2o1 + [H] | 113.6 |
| acetamido | CC(=O)Nc1cc2ccc(C3CC3)cc2o1 | CC(=O)Nc1cc2[c]cc(C3CC3)cc2o1 + [H] | 113.5 |
| vinyl | C=Cc1cc2ccc(C3CC3)cc2o1 | C=Cc1cc2[c]cc(C3CC3)cc2o1 + [H] | 113.3 |
| acetyl | CC(=O)c1cc2ccc(C3CC3)cc2o1 | CC(=O)c1cc2[c]cc(C3CC3)cc2o1 + [H] | 113.6 |
| methylsulfonyl | CS(=O)(=O)c1cc2ccc(C3CC3)cc2o1 | CS(=O)(=O)c1cc2[c]cc(C3CC3)cc2o1 + [H] | 113.8 |
| amino | Nc1cc2ccc(C3CC3)cc2o1 | Nc1cc2[c]cc(C3CC3)cc2o1 + [H] | 113.2 |

Proton affinity:

| substituent | molecule | product | proton affinity (kcal/mol) |
| --- | --- | --- | --- |
| H | O=C(O)CNCl | O=C(O)C[NH2+]Cl | 199.3 |
| cyanomethyl | N#CCC(NCl)C(=O)O | N#CCC([NH2+]Cl)C(=O)O | 197.3 |
| 4-fluorophenyl | O=C(O)C(NCl)c1ccc(F)cc1 | O=C(O)C([NH2+]Cl)c1ccc(F)cc1 | 205.7 |
| benzyl | O=C(O)C(Cc1ccccc1)NCl | O=C(O)C(Cc1ccccc1)[NH2+]Cl | 210.6 |
| acetoxy | CC(=O)OC(NCl)C(=O)O | CC(=O)OC([NH2+]Cl)C(=O)O | 202.8 |
| 4-aminophenyl | Nc1ccc(C(NCl)C(=O)O)cc1 | Nc1ccc(C([NH2+]Cl)C(=O)O)cc1 | 213.3 |
| carboxy | O=C(O)C(NCl)C(=O)O | O=C(O)C([NH2+]Cl)C(=O)O | 200.4 |